**Tautomers, computed (isolated molecules, 298.15 K, from a machine-learned potential, ±0.03 eV)**

| tautomer A | tautomer B | ΔH (A to B) (eV) | ΔG (A to B) (eV) |
| --- | --- | --- | --- |
| CC(O)=c1ccc2c(c1)N=C(c1ccccc1)N=2 | CC(=O)c1ccc2nc(-c3ccccc3)[nH]c2c1 | -1.267 | -1.250 |
| C=C(O)c1ccc2[nH]c(-c3ccccc3)nc2c1 | CC(=O)c1ccc2nc(-c3ccccc3)[nH]c2c1 | -0.592 | -0.604 |
| C=C(O)C1C=CC2=NC(c3ccccc3)=NC2=C1 | CC(=O)c1ccc2nc(-c3ccccc3)[nH]c2c1 | -1.974 | -1.979 |
| CC(=O)c1ccc2[nH]c(-c3ccccc3)nc2c1 | CC(=O)c1ccc2nc(-c3ccccc3)[nH]c2c1 | -0.004 | -0.002 |
| CS(=O)(=O)c1nn[nH]n1 | CS(=O)(=O)c1nnn[nH]1 | -0.025 | -0.031 |
| CC(O)=C1N=CC(C#N)=N1 | CC(=O)c1nc(C#N)c[nH]1 | -0.676 | -0.703 |
| C=C(O)C1N=CC(C#N)=N1 | CC(=O)c1nc(C#N)c[nH]1 | -1.679 | -1.709 |
| CC(=O)C1N=CC(C#N)=N1 | CC(=O)c1nc(C#N)c[nH]1 | -1.251 | -1.238 |
| CC(=O)c1ncc(C#N)[nH]1 | CC(=O)c1nc(C#N)c[nH]1 | -0.058 | -0.056 |
| CN(C)c1cccc(N=C(O)C=C(N)O)c1 | CN(C)c1cccc(NC(=O)CC(N)=O)c1 | -1.103 | -1.126 |
| CN(C)c1cccc(NC(=O)CC(=N)O)c1 | CN(C)c1cccc(NC(=O)CC(N)=O)c1 | -0.545 | -0.575 |
| CN(C)c1cccc(NC(=O)C=C(N)O)c1 | CN(C)c1cccc(NC(=O)CC(N)=O)c1 | -0.362 | -0.399 |
| CN(C)c1cccc(NC(O)=CC(N)=O)c1 | CN(C)c1cccc(NC(=O)CC(N)=O)c1 | -0.384 | -0.417 |
| [O-][N+](O)=C1CCNCC1 | O=[N+]([O-])C1CCNCC1 | -0.507 | -0.496 |
| C=C(O)C1CC(=O)N(Cc2ccccc2)C1 | CC(=O)C1CC(=O)N(Cc2ccccc2)C1 | -0.465 | -0.483 |
| C=C(O)C1C=C(O)N(Cc2ccccc2)C1 | CC(=O)C1CC(=O)N(Cc2ccccc2)C1 | -1.644 | -1.673 |
| CC(O)=C1C=C(O)N(Cc2ccccc2)C1 | CC(=O)C1CC(=O)N(Cc2ccccc2)C1 | -1.483 | -1.464 |
| CC(=O)C1C=C(O)N(Cc2ccccc2)C1 | CC(=O)C1CC(=O)N(Cc2ccccc2)C1 | -1.187 | -1.169 |